Computed enthalpies of isomers (isolated molecules, 298.15 K):

**C15H15FN4O3S (±1.4 kJ/mol)**

isomer: enthalpy above the lowest of these (kJ/mol)
O=C(O[C@H](F)C#C[C@@H]1c2nn[nH]c2CC[C@H]1CCO)c1ccns1: 6.8
O=C(O[C@H](F)C#C[C@@H]1c2nn[nH]c2CC[C@@H]1CCO)c1ccns1: 4.8
O=C(O[C@H](F)C#C[C@H]1c2nn[nH]c2CC[C@@H]1CCO)c1ccns1: 0.1
O=C(O[C@H](F)C#C[C@H]1c2nn[nH]c2CC[C@H]1CCO)c1ccns1: 0.0

**C8H7BrClNO2 (±2 kJ/mol)**

O=[N+]([O-])[C@H](Br)Cc1ccc(Cl)cc1: 12.6
O=[N+]([O-])c1ccc(C[C@H](Cl)Br)cc1: 8.5
O=[N+]([O-])c1ccc([C@H](Cl)CBr)cc1: 0.2
O=[N+]([O-])c1ccc([C@H](Br)CCl)cc1: 0.0

**C11H13Br2N3O5S (±1.3 kJ/mol)**

COC(=O)N(C(=O)[C@H](c1cc(Br)n[nH]1)[C@H](S)Br)[C@H]1COCO1: 4.0
COC(=O)N(C(=O)[C@H](c1cc(Br)n[nH]1)[C@H](S)Br)[C@@H]1COCO1: 3.3
COC(=O)N(C(=O)[C@H](c1cc(Br)n[nH]1)[C@@H](S)Br)[C@H]1COCO1: 0.5
COC(=O)N(C(=O)[C@H](c1cc(Br)n[nH]1)[C@@H](S)Br)[C@@H]1COCO1: 0.0

**C4H10N2O (±0.7 kJ/mol)**

COC/C=N\CN: 10.5
COC/C=N/CN: 0.0

**C10H13N3S (±3 kJ/mol)**

CCc1nnc(C(C)(C)C#N)cc1S: 98.8
C=CCNC(=S)Nc1ccc(N)cc1: 39.9
CS[C@](N)(C#N)Cc1ccc(N)cc1: 26.2
CSc1nc2ccc(N(C)C)cc2[nH]1: 19.2
CSc1ccc2nc(N(C)C)[nH]c2c1: 0.0

**C4H7NO4 (±1.7 kJ/mol)**

O=[N+]([O-])CO/C=C\CO: 477.9
COCC(=O)C[N+](=O)[O-]: 436.2
COC/C(O)=C/[N+](=O)[O-]: 434.9
O=C(CCO)C[N+](=O)[O-]: 384.1
CCC(=O)[C@H](O)[N+](=O)[O-]: 360.8
CC(=O)C[C@H](O)[N+](=O)[O-]: 343.9
CNC(=O)CC(=O)OO: 265.2
O=C(O)CCC(=O)NO: 137.4
NC(=O)[C@H](O)[C@H](O)C=O: 68.6
NCC(=O)[C@H](O)C(=O)O: 67.4
O=C(O)CNC(=O)CO: 17.4
O=C(O)CC(=O)NCO: 0.0